Conformers (calculated, isolated molecules, atoms numbered as in the SMILES, hydrogens last, from a machine-learned potential, ±0.4 kJ/mol)

C[Si](C)(C)[C@]1(N)CCC[C@H]1C(N)=O:

conformer	shape	relative energy (kJ/mol)
1	C1-Si2-C5-N6 64°; Si2-C5-N6-H23 -165°; C9-C10-C11-N12 76°; C10-C11-N12-H32 174°; hydrogen bond N12-H···N6 2.01 Å	0.0
2	C1-Si2-C5-N6 -49°; Si2-C5-N6-H23 -161°; C9-C10-C11-N12 -126°; C10-C11-N12-H32 176°; hydrogen bond N6-H···O13 2.21 Å	2.3
3	C1-Si2-C5-N6 -61°; Si2-C5-N6-H23 -176°; C9-C10-C11-N12 -155°; C10-C11-N12-H32 13°	7.8

C[Si](C)(C)[C@]1(N)CCC[C@@H]1C(N)=O:

conformer	shape	relative energy (kJ/mol)
1	C1-Si2-C5-N6 -172°; Si2-C5-N6-H23 -77°; C9-C10-C11-N12 156°; C10-C11-N12-H32 174°	0.0
2	C1-Si2-C5-N6 95°; Si2-C5-N6-H23 58°; C9-C10-C11-N12 35°; C10-C11-N12-H32 174°	4.7
3	C1-Si2-C5-N6 53°; Si2-C5-N6-H23 -65°; C9-C10-C11-N12 136°; C10-C11-N12-H32 -10°	6.0
4	C1-Si2-C5-N6 54°; Si2-C5-N6-H23 -58°; C9-C10-C11-N12 -31°; C10-C11-N12-H32 11°	6.8
5	C1-Si2-C5-N6 53°; Si2-C5-N6-H23 54°; C9-C10-C11-N12 133°; C10-C11-N12-H32 -13°	7.0